Computed positions (Å) and forces (eV/Å, ±0.009), a distorted molecule. Atoms in the order of the SMILES, hydrogens last

CC#C[C@H]1C(=O)N[C@H]1[N+](=O)[O-]

Energy above the relaxed shape: 2.235 eV

Positions:
C1 2.224 1.037 2.205
C2 1.283 0.895 0.914
C3 0.584 0.752 0.075
C4 -0.382 0.582 -1.046
C5 0.051 -0.478 -2.003
O6 0.917 -0.741 -2.837
N7 -1.141 -1.151 -1.851
C8 -1.493 -0.314 -0.812
N9 -1.503 -0.933 0.530
O10 -2.056 -0.313 1.489
O11 -0.893 -2.068 0.673
H12 2.337 2.120 2.315
H13 3.188 0.583 1.888
H14 1.819 0.594 2.996
H15 -0.618 1.540 -1.445
H16 -1.529 -2.087 -2.193
H17 -2.584 0.065 -0.834

Forces:
C1 0.652 1.805 -6.780
C2 10.404 1.705 13.595
C3 -9.620 -1.594 -11.420
C4 3.597 1.498 1.982
C5 2.031 -2.325 -5.361
O6 -1.028 1.205 2.261
N7 -0.182 -2.211 -0.833
C8 -6.759 -0.108 1.678
N9 1.137 -2.698 3.942
O10 1.202 -1.256 -2.644
O11 -1.838 3.296 -0.552
H12 0.171 -0.344 0.354
H13 -0.606 0.355 0.573
H14 -1.694 -1.812 3.157
H15 -0.289 0.494 -0.642
H16 1.053 2.063 0.872
H17 1.768 -0.071 -0.183

Bond to hydrogen, length, relaxed length, force on H away from its neighbour:
C1–H12 1.094 1.088 -0.287
C1–H13 1.112 1.088 -0.834
C1–H14 0.993 1.088 4.014
C4–H15 1.064 1.088 0.749
N7–H16 1.069 1.006 -2.467
C8–H17 1.155 1.086 -1.690